Enthalpies of homolysis of CC(C#N)CCC#N (calculated, isolated molecules, 298.15 K, machine-learned potential, ±1.9 kJ/mol)

bond,radicals formed,enthalpy of homolysis (kJ/mol)
C-C,C[CH]C#N + [CH2]CC#N,345
C-C,[CH3] + N#C[CH]CCC#N,349
C-C,[CH2]C(C)C#N + [CH2]C#N,354
C-H,C[C](C#N)CCC#N + [H],380
C-H,CC(C#N)C[CH]C#N + [H],393
C-H,CC(C#N)[CH]CC#N + [H],427
C-H,[CH2]C(C#N)CCC#N + [H],432
C-C,C[CH]CCC#N + [C]#N,499
C-C,[CH2]CC(C)C#N + [C]#N,505